## Isomers (computed, isolated molecules, 298.15 K)

### C8H11NO2 (±0.2 kcal/mol)

| isomer | enthalpy above the lowest of these (kcal/mol) |
| --- | --- |
| CC/C=C/C=C/C=C/[N+](=O)[O-] | 0.0 |
| CC/C=C/C=C\C=C\[N+](=O)[O-] | 1.5 |
| CC/C=C/C=C/C=C\[N+](=O)[O-] | 2.0 |
| CC/C=C/C=C\C=C/[N+](=O)[O-] | 4.2 |

### C6H8O3 (±0.4 kcal/mol)

| isomer | enthalpy above the lowest of these (kcal/mol) |
| --- | --- |
| CC(=O)C/C=C\C(=O)O | 0.0 |
| O=C(O)C/C=C/[C@H]1CO1 | 30.6 |
| C=C[C@H](O)O/C=C/C=O | 39.6 |
| C=C[C@H](C=O)O/C=C\O | 50.7 |

### C10H12O (±0.5 kcal/mol)

| isomer | enthalpy above the lowest of these (kcal/mol) |
| --- | --- |
| O=CCCCc1ccccc1 | 0.0 |
| C=C(O)Cc1ccc(C)cc1 | 3.0 |
| C=C[C@H](O)Cc1ccccc1 | 10.3 |
| CC(=O)C1=C[C@H]2C=CC[C@@H]1C2 | 16.4 |
| OCc1cccc(C2CC2)c1 | 18.2 |
| CCc1cccc([C@H]2CO2)c1 | 20.6 |
| C=CCOCc1ccccc1 | 23.0 |
| C=CCC/C=C/c1ccco1 | 34.9 |
| C=CCc1ccc(CC=C)o1 | 36.4 |
| CC(C)C=C=Cc1ccco1 | 43.9 |
| C=C/C=C(\CC)C(=O)C#CC | 54.9 |
| CC#C/C=C(/C(C)=O)C1CC1 | 61.3 |

### C8H9N3O3 (±0.2 kcal/mol)

| isomer | enthalpy above the lowest of these (kcal/mol) |
| --- | --- |
| O/N=C\ON(/C=N\O)c1ccccc1 | 0.0 |
| O/N=C\ON(/C=N/O)c1ccccc1 | 0.4 |
| O/N=C\N(O/C=N/O)c1ccccc1 | 1.9 |
| O/N=C/ON(/C=N/O)c1ccccc1 | 2.6 |

### C5H11NO4 (±0.2 kcal/mol)

| isomer | enthalpy above the lowest of these (kcal/mol) |
| --- | --- |
| CCC[C@H](O)[C@H](O)[N+](=O)[O-] | 0.0 |
| CCC[C@H](O)[C@@H](O)[N+](=O)[O-] | 0.1 |

### C4H5FO (±0.3 kcal/mol)

| isomer | enthalpy above the lowest of these (kcal/mol) |
| --- | --- |
| C=CCC(=O)F | 0.0 |
| F[C@H]1C=COC1 | 16.6 |
| C=C(O)/C=C/F | 21.5 |

### C15H24N2OS2 (±0.3 kcal/mol)

| isomer | enthalpy above the lowest of these (kcal/mol) |
| --- | --- |
| CC[C@H](O)Cn1c(S[C@H]2CCCS2)nc2c1C[C@@H](C)C2 | 0.0 |
| CC[C@H](O)Cn1c(S[C@H]2CCCS2)nc2c1C[C@H](C)C2 | 1.2 |
| CC[C@H](O)Cn1c(S[C@@H]2CCCS2)nc2c1C[C@H](C)C2 | 1.4 |
| CC[C@H](O)Cn1c(S[C@@H]2CCCS2)nc2c1C[C@@H](C)C2 | 1.8 |

### C11H12O3 (±0.2 kcal/mol)

| isomer | enthalpy above the lowest of these (kcal/mol) |
| --- | --- |
| CC(=O)/C=C/[C@H](O)Oc1ccccc1 | 0.0 |
| CC(=O)/C=C\[C@H](O)Oc1ccccc1 | 0.9 |